Conformers, computed (isolated molecules, atoms numbered as in the SMILES, hydrogens last, from a machine-learned potential, ±0.1 kcal/mol)

**CS[C@](O)(C#N)CS**

conformer: shape | ΔE (kcal/mol)
- 1: C1-S2-C3-O4 58°; S2-C3-O4-H12 73°; S2-C3-C7-S8 -73°; C3-C7-S8-H15 69° | 0.00
- 2: C1-S2-C3-O4 61°; S2-C3-O4-H12 167°; S2-C3-C7-S8 -175°; C3-C7-S8-H15 -69° | 0.10
- 3: C1-S2-C3-O4 60°; S2-C3-O4-H12 64°; S2-C3-C7-S8 -72°; C3-C7-S8-H15 -97° | 1.48
- 4: C1-S2-C3-O4 64°; S2-C3-O4-H12 179°; S2-C3-C7-S8 -173°; C3-C7-S8-H15 88° | 1.71
- 5: C1-S2-C3-O4 -62°; S2-C3-O4-H12 -53°; S2-C3-C7-S8 63°; C3-C7-S8-H15 -57° | 2.81

**C=C(C)[C@H]1CC[C@H](C(F)(F)F)C1**

- 1: C1-C2-C4-C5 -121°; C6-C7-C8-F9 178° | 0.00
- 2: C1-C2-C4-C5 -106°; C6-C7-C8-F9 -176° | 0.15
- 3: C1-C2-C4-C5 -10°; C6-C7-C8-F9 60° | 0.45
- 4: C1-C2-C4-C5 125°; C6-C7-C8-F9 -59° | 0.67
- 5: C1-C2-C4-C5 -108°; C6-C7-C8-F9 61° | 1.17

**C=C(C)[C@H]1CC[C@@H](C(F)(F)F)C1**

- 1: C1-C2-C4-C5 -121°; C6-C7-C8-F9 56° | 0.00
- 2: C1-C2-C4-C5 127°; C6-C7-C8-F9 56° | 0.00
- 3: C1-C2-C4-C5 5°; C6-C7-C8-F9 -64° | 0.01
- 4: C1-C2-C4-C5 -10°; C6-C7-C8-F9 178° | 1.37